Computed bonds broken and formed (gas phase, 298.15 K, bond dissociation enthalpies in kcal/mol, machine-learned potential, ±0.6 kcal/mol):

CSCOc1cccc(-c2ccccc2)c1 + ClCl → Clc1ccccc1 + CSCOc1cccc(Cl)c1; broken C-C in CSCOc1cccc(-c2ccccc2)c1 118.3, Cl-Cl in ClCl 57.8; formed C-Cl in Clc1ccccc1 96.9, C-Cl in CSCOc1cccc(Cl)c1 96.8; ΔH 176.1 - 193.7 = -17.6 kcal/mol

C#CCC#CCCC + CCl → CC#CCCC + C#CCCl; broken C-C in C#CCC#CCCC 110.4, C-Cl in CCl 83.6; formed C-C in CC#CCCC 125.0, C-Cl in C#CCCl 69.6; ΔH 194.0 - 194.6 = -0.6 kcal/mol